Computed reaction enthalpies from bond strengths (gas phase, 298.15 K, bond dissociation enthalpies in kcal/mol, from a machine-learned potential, ±0.4 kcal/mol):

FCBr + chlorine (ClCl) -> hydrogen chloride (Cl) + FC(Cl)Br; broken H-C in FCBr 99.6, Cl-Cl in chlorine (ClCl) 57.8; formed H-Cl in hydrogen chloride (Cl) 103.0, C-Cl in FC(Cl)Br 80.9; ΔH 157.4 - 183.9 = -26.5 kcal/mol